**Reaction energies (computed, isolated molecules, 298.15 K, ±3 kJ/mol)**

{"reaction": "CCN1CC(C(F)(F)F)CC1=O + methane, C ⇌ ethane, CC + CN1CC(C(F)(F)F)CC1=O", "reaction_enthalpy_kj_per_mol": 18, "gibbs_energy_of_reaction_kj_per_mol": 14, "log10_k": -2.4}
{"reaction": "CCN1CC(C(F)(F)F)CC1=O + chlorine, ClCl ⇌ CCN1CC(Cl)(C(F)(F)F)CC1=O + hydrogen chloride, Cl", "reaction_enthalpy_kj_per_mol": -108, "gibbs_energy_of_reaction_kj_per_mol": -104, "log10_k": 18.2}
{"reaction": "CCN1CC(C(F)(F)F)CC1=O + chlorine, ClCl ⇌ CCN1C(=O)CC(C(F)(F)F)C1Cl + hydrogen chloride, Cl", "reaction_enthalpy_kj_per_mol": -133, "gibbs_energy_of_reaction_kj_per_mol": -130, "log10_k": 22.8}